**Conformers of NC(=O)COc1c(N)cccc1N[C@@H]1CCCSC1 (calculated, gas phase, atoms numbered as in the SMILES, hydrogens last, ±0.1 kcal/mol)**

conformer  shape                                                                                                                                              ΔE (kcal/mol)
1          H20-N1-C2-O3 -4°; N1-C2-C4-O5 -2°; C2-C4-O5-C6 177°; C4-O5-C6-C7 90°; C6-C7-N8-H24 29°; N13 on C14 equatorial                                      0.00
2          H20-N1-C2-O3 174°; N1-C2-C4-O5 9°; C2-C4-O5-C6 -173°; C4-O5-C6-C7 97°; C6-C7-N8-H24 -152°; N13 on C14 equatorial                                   0.88
3          H20-N1-C2-O3 -168°; N1-C2-C4-O5 -155°; C2-C4-O5-C6 80°; C4-O5-C6-C7 74°; C6-C7-N8-H24 36°; N13 on C14 equatorial; hydrogen bond N13-H···O3 2.06 Å  1.47
4          H20-N1-C2-O3 -177°; N1-C2-C4-O5 10°; C2-C4-O5-C6 -91°; C4-O5-C6-C7 118°; C6-C7-N8-H24 40°; N13 on C14 equatorial                                   4.65
5          H20-N1-C2-O3 -4°; N1-C2-C4-O5 -152°; C2-C4-O5-C6 78°; C4-O5-C6-C7 74°; C6-C7-N8-H24 36°; N13 on C14 equatorial; hydrogen bond N13-H···O3 2.13 Å    4.91